Deprotonation enthalpies of NN1CC1 (computed, isolated molecules, 298.15 K, from a machine-learned potential, ±0.4 kcal/mol):

ion formed	atom	deprotonation enthalpy (kcal/mol)
[NH-]N1CC1	N	391.1